Reaction enthalpies from bond strengths (computed, isolated molecules, 298.15 K, bond dissociation enthalpies in kcal/mol, ±0.5 kcal/mol)

COCC(=O)N=[N+]=[N-] + hydrogen sulfide (S) → methanethiol (CS) + [N-]=[N+]=NC(=O)CO
Broken: C-O in COCC(=O)N=[N+]=[N-] 85.5, S-H in hydrogen sulfide (S) 90.9
Formed: C-S in methanethiol (CS) 74.4, O-H in [N-]=[N+]=NC(=O)CO 109.8
ΔH = 176.4 - 184.2 = -7.8 kcal/mol